Computed isomers (isolated molecules, 298.15 K)

**C17H27N3OS (±1.3 kJ/mol)**

isomer: ΔH relative to the lowest isomer listed (kJ/mol)
C[C@@H](O[C@H]1CCc2nncc(S)c2C1)N(C)C1CCCCC1: 0.0
C[C@@H](O[C@@H]1CCc2nncc(S)c2C1)N(C)C1CCCCC1: 11.6

**C10H6FNO (±2 kJ/mol)**

N#Cc1ccc(CC(F)=C=O)cc1: 190.8
O=Cc1ccc2ccc(F)nc2c1: 0.0
O=Cc1ccc2ccc(F)cc2n1: 23.4

**C8H14O2S (±0.9 kJ/mol)**

COC(=O)[C@@H]1CCC[C@@H]1SC: 1.5
COC(=O)[C@@H]1CCC[C@H]1SC: 0.0

**C9H17Cl (±0.8 kJ/mol)**

CC(C)(C)[C@@H]1CC[C@H](Cl)C1: 0.8
CC(C)(C)[C@@H]1CC[C@@H](Cl)C1: 0.0